**Computed bond lengths and angles (gas phase, atoms numbered as in the SMILES, hydrogens last)**

CS(=O)(=O)CC(=O)[C@@H](O)CN:

bond: length (Å)
C1-S2: 1.761
S2=O3: 1.444
S2=O4: 1.430
S2-C5: 1.780
C5-C6: 1.516
C6=O7: 1.210
C6-C8: 1.525
C8-O9: 1.408
C8-C10: 1.518
C10-N11: 1.461
C1-H12: 1.086
C1-H13: 1.086
C1-H14: 1.087
C5-H15: 1.087
C5-H16: 1.087
C8-H17: 1.093
O9-H18: 0.966
C10-H19: 1.094
C10-H20: 1.089
N11-H21: 1.012
N11-H22: 1.010

angle: value (degrees)
C1-S2-O3: 107.7
C1-S2-O4: 108.9
C1-S2-C5: 104.1
O3-S2-O4: 119.6
O3-S2-C5: 106.8
O4-S2-C5: 108.7
S2-C5-C6: 109.9
C5-C6-O7: 120.7
C5-C6-C8: 118.5
O7-C6-C8: 120.8
C6-C8-O9: 113.3
C6-C8-C10: 107.8
O9-C8-C10: 107.5
C8-C10-N11: 108.4

N#CCCC(=O)CCO:

bond: length (Å)
N1#C2: 1.156
C2-C3: 1.462
C3-C4: 1.524
C4-C5: 1.511
C5=O6: 1.215
C5-C7: 1.509
C7-C8: 1.518
C8-O9: 1.412
C3-H10: 1.088
C3-H11: 1.088
C4-H12: 1.092
C4-H13: 1.092
C7-H14: 1.093
C7-H15: 1.094
C8-H16: 1.093
C8-H17: 1.088
O9-H18: 0.961

angle: value (degrees)
N1-C2-C3: 178.5
C2-C3-C4: 111.1
C3-C4-C5: 111.8
C4-C5-O6: 121.1
C4-C5-C7: 116.8
O6-C5-C7: 122.1
C5-C7-C8: 112.5
C7-C8-O9: 111.9